## Calculated conformers (isolated molecules, atoms numbered as in the SMILES, hydrogens last, machine-learned potential, ±0.4 kJ/mol)

### COC=C=CCOC(F)(F)F

conformer: shape, relative energy (kJ/mol)
1: C1-O2-C3-C4 0°; C4-C5-C6-O7 -121°; C5-C6-O7-C8 180°; C6-O7-C8-F9 180°, 0.0
2: C1-O2-C3-C4 -1°; C4-C5-C6-O7 -131°; C5-C6-O7-C8 93°; C6-O7-C8-F9 62°, 0.4
3: C1-O2-C3-C4 0°; C4-C5-C6-O7 126°; C5-C6-O7-C8 173°; C6-O7-C8-F9 178°, 1.1
4: C1-O2-C3-C4 0°; C4-C5-C6-O7 -129°; C5-C6-O7-C8 92°; C6-O7-C8-F9 -179°, 3.2

### COCCN(C=O)Cc1ccccc1

1: C1-O2-C3-C4 173°; O2-C3-C4-N5 -60°; C3-C4-N5-C6 94°; C4-N5-C6-O7 -173°; C4-N5-C8-C9 75°, 0.0
2: C1-O2-C3-C4 180°; O2-C3-C4-N5 65°; C3-C4-N5-C6 88°; C4-N5-C6-O7 0°; C4-N5-C8-C9 -63°, 0.4
3: C1-O2-C3-C4 68°; O2-C3-C4-N5 49°; C3-C4-N5-C6 -115°; C4-N5-C6-O7 -3°; C4-N5-C8-C9 59°, 4.1
4: C1-O2-C3-C4 178°; O2-C3-C4-N5 176°; C3-C4-N5-C6 -98°; C4-N5-C6-O7 175°; C4-N5-C8-C9 -78°, 5.8

### CC(=O)Nc1ccc(C(=O)O)nn1

1: C1-C2-N4-C5 178°; C2-N4-C5-C6 1°; C7-C8-C9-O10 0°; C8-C9-O11-H20 0°; hydrogen bond O11-H···N12 2.00 Å, 0.0
2: C1-C2-N4-C5 -179°; C2-N4-C5-C6 -1°; C7-C8-C9-O10 0°; C8-C9-O11-H20 180°, 14.1
3: C1-C2-N4-C5 -1°; C2-N4-C5-C6 -180°; C7-C8-C9-O10 0°; C8-C9-O11-H20 0°; hydrogen bond O11-H···N12 2.00 Å, 19.4
4: C1-C2-N4-C5 178°; C2-N4-C5-C6 0°; C7-C8-C9-O10 -180°; C8-C9-O11-H20 -180°, 20.7
5: C1-C2-N4-C5 0°; C2-N4-C5-C6 0°; C7-C8-C9-O10 0°; C8-C9-O11-H20 0°; hydrogen bond O11-H···N12 2.01 Å, 24.2

### C[S@](=O)/C=C(\C1CC1)[S@](C)=O

1: C1-S2-C4-C5 151°; C4-C5-C6-C7 132°; C4-C5-S9-C10 116°, 0.0
2: C1-S2-C4-C5 -165°; C4-C5-C6-C7 -25°; C4-C5-S9-C10 110°, 5.1
3: C1-S2-C4-C5 -127°; C4-C5-C6-C7 60°; C4-C5-S9-C10 114°, 5.6
4: C1-S2-C4-C5 -114°; C4-C5-C6-C7 35°; C4-C5-S9-C10 -100°, 13.3

### C[S@@](=O)/C(=C/[S@](C)=O)C1CC1

1: C1-S2-C4-C5 -101°; C4-C5-S6-C7 110°; S2-C4-C9-C10 63°, 0.0
2: C1-S2-C4-C5 -121°; C4-C5-S6-C7 -149°; S2-C4-C9-C10 56°, 2.7

### C[S@@](=O)/C(=C\[S@](C)=O)C1CC1

1: C1-S2-C4-C5 -92°; C4-C5-S6-C7 -99°; S2-C4-C9-C10 -168°, 0.0
2: C1-S2-C4-C5 99°; C4-C5-S6-C7 85°; S2-C4-C9-C10 107°, 0.6
3: C1-S2-C4-C5 -90°; C4-C5-S6-C7 -95°; S2-C4-C9-C10 85°, 4.1